## Computed tautomers (isolated molecules, 298.15 K, machine-learned potential, ±0.7 kcal/mol)

tautomer A,tautomer B,ΔH (A to B) (kcal/mol),ΔG (A to B) (kcal/mol)
COC(=O)c1nc(OC2CSSC2(N)NC(C)=O)n(C#N)n1,COC(=O)c1nc(OC2CSSC2(N)N=C(C)O)n(C#N)n1,10.0,10.9
COC(=O)c1nc(OC2CSSC2(N)NC(C)=O)n(C#N)n1,C=C(O)NC1(N)SSCC1Oc1nc(C(=O)OC)nn1C#N,26.7,26.9
N#CCC1C(=O)NC(=O)C1Cc1ccccc1,N#CCC1=C(O)NC(=O)C1Cc1ccccc1,22.4,22.4
N#CCC1C(=O)NC(=O)C1Cc1ccccc1,N#CCC1=C(O)N=C(O)C1Cc1ccccc1,32.6,32.1
N#CCC1C(=O)NC(=O)C1Cc1ccccc1,N#CCC1C(=O)NC(O)=C1Cc1ccccc1,21.6,21.1
N#CCC1C(=O)NC(=O)C1Cc1ccccc1,N#CCC1C(O)=NC(O)=C1Cc1ccccc1,33.0,32.7
CN(C)c1ccc2cccc(C(N)=O)c2c1,CN(C)c1ccc2cccc(C(=N)O)c2c1,11.9,12.0
CC(=O)Nc1cc(C(N)=O)ccc1[N+](=O)[O-],CC(=O)N=C1C=C(C(=N)O)C=CC1[N+](=O)[O-],49.1,48.6
CC(=O)Nc1cc(C(N)=O)ccc1[N+](=O)[O-],C=C(O)N=C1C=C(C(N)=O)C=CC1[N+](=O)[O-],52.4,52.9
CC(=O)Nc1cc(C(N)=O)ccc1[N+](=O)[O-],CC(=O)N=C1C=C(C(N)=O)C=CC1[N+](=O)[O-],36.4,36.2
CC(=O)Nc1cc(C(N)=O)ccc1[N+](=O)[O-],CC(O)=Nc1cc(C(=N)O)ccc1[N+](=O)[O-],24.6,25.0